Distorted molecules, computed positions (Å), displacements from the relaxed shape (Å), forces (kcal/mol/Å, ±0.2) and work on the way back, half of force times distance (kcal/mol). Atoms in the order of the SMILES, hydrogens last

CC(=O)CC(=S)Br

{"atoms": ["C", "C", "O", "C", "C", "S", "Br", "H", "H", "H", "H", "H"],
 "positions": [[1.186, 0.139, 1.002], [-0.311, -0.181, 0.918], [-1.115, -0.209, 1.907], [-0.837, -0.524, -0.451], [-0.388, 0.323, -1.587], [0.647, -0.098, -2.625], [-0.999, 2.062, -1.392], [1.449, 1.013, 0.495], [1.466, 0.136, 2.062], [1.664, -0.719, 0.528], [-2.039, -0.387, -0.331], [-0.629, -1.573, -0.639]],
 "displacements": [[0.052, 0.046, -0.042], [0.031, -0.009, -0.034], [-0.04, -0.052, -0.004], [0.066, 0.008, -0.021], [-0.035, 0.012, -0.049], [0.017, 0.064, 0.086], [-0.052, -0.066, -0.009], [0.077, -0.006, -0.025], [0.043, -0.043, -0.024], [-0.028, -0.013, -0.028], [-0.055, 0.04, 0.044], [0.015, 0.0, -0.008]],
 "forces": [[-31.9, -53.6, 38.3], [-42.9, 16.4, 68.7], [71.1, 1.6, -73.3], [-93.3, 1.4, 10.9], [-31.0, 3.6, 69.1], [61.4, -26.7, -73.1], [-13.7, 30.0, 0.0], [7.2, 32.1, -16.8], [0.3, 7.3, -9.3], [6.8, 2.6, -3.0], [63.6, -12.1, -8.4], [2.2, -2.6, -3.3]],
 "work": [[2.9], [1.9], [1.3], [3.2], [1.1], [3.5], [0.6], [-0.4], [0.0], [0.1], [2.2], [0.0]]}

Sum of the work: 16.4 kcal/mol. Energy above the relaxed shape: 17.1 kcal/mol

C=C[C@@H](CN)O/C=C\c1ccc([N+](=O)[O-])cc1

{"atoms": ["C", "C", "C", "C", "N", "O", "C", "C", "C", "C", "C", "C", "N", "O", "O", "C", "C", "H", "H", "H", "H", "H", "H", "H", "H", "H", "H", "H", "H", "H", "H"],
 "positions": [[-2.298, -2.084, -1.506], [-3.231, -1.061, -1.377], [-2.86, 0.173, -0.517], [-3.357, 0.275, 0.647], [-3.087, 1.663, 1.24], [-1.313, 0.272, -0.503], [-0.766, 0.632, -1.577], [0.62, 0.832, -1.773], [1.483, 0.289, -0.578], [2.946, 0.568, -1.076], [3.994, 0.389, -0.116], [3.764, -0.412, 1.274], [4.75, -0.524, 2.182], [5.786, -0.327, 1.879], [4.475, -0.845, 3.175], [2.249, -0.358, 1.488], [1.23, -0.025, 0.625], [-1.135, -2.006, -1.179], [-2.67, -3.029, -1.832], [-4.324, -1.417, -1.362], [-3.15, 0.885, -1.168], [-3.144, -0.446, 1.465], [-4.411, 0.148, 0.624], [-3.646, 2.036, 1.966], [-2.153, 1.831, 1.453], [-1.263, 0.817, -2.459], [1.031, 1.229, -2.557], [3.091, 0.971, -1.867], [4.946, 0.499, -0.322], [1.929, -0.739, 2.428], [0.272, -0.186, 1.063]],
 "displacements": [[0.015, 0.017, -0.028], [-0.058, 0.06, -0.163], [-0.056, -0.026, 0.092], [0.038, -0.099, -0.129], [0.053, -0.064, -0.01], [0.076, -0.061, -0.049], [-0.051, -0.054, -0.005], [-0.003, 0.111, -0.117], [-0.131, -0.091, 0.063], [-0.022, -0.004, -0.122], [0.023, 0.112, -0.069], [0.153, -0.192, 0.077], [0.089, 0.01, 0.015], [-0.036, 0.029, 0.053], [0.159, 0.11, -0.088], [-0.037, 0.073, -0.057], [-0.061, 0.104, -0.002], [0.121, -0.014, 0.102], [-0.019, 0.005, 0.073], [-0.095, -0.167, 0.061], [0.013, -0.136, 0.07], [-0.158, -0.028, 0.051], [0.061, -0.073, -0.084], [-0.078, 0.165, -0.188], [-0.008, -0.031, 0.085], [0.066, -0.148, -0.04], [0.021, 0.171, 0.051], [-0.143, 0.012, 0.062], [-0.067, 0.074, -0.039], [-0.12, 0.084, -0.093], [0.013, 0.104, 0.172]],
 "forces": [[20.6, 46.3, 23.4], [24.7, -74.7, 57.3], [151.8, -90.4, -259.1], [-87.3, 59.6, 310.9], [-28.0, -20.6, -47.7], [-80.5, -30.1, 79.1], [132.5, 47.3, -82.1], [-108.2, -111.9, 207.7], [94.3, 122.4, -253.6], [-51.9, -142.2, 338.9], [-129.6, -81.4, 50.0], [-207.8, 113.7, -200.5], [-124.1, 29.7, -171.6], [329.7, 75.9, -130.2], [-133.6, -126.4, 390.5], [128.0, -39.1, 45.0], [-16.6, -47.3, 112.9], [-72.0, -0.4, -24.1], [3.2, -12.1, -9.6], [37.1, 24.4, -12.3], [-16.4, 78.6, -36.3], [16.4, -6.1, -22.8], [-26.4, 5.9, -10.1], [-19.2, -9.0, 12.8], [40.1, -1.9, 5.4], [-51.2, 10.8, -34.7], [46.9, 42.5, -100.3], [39.1, 109.9, -224.5], [104.8, 23.6, -28.6], [-1.8, -3.3, 19.4], [-14.5, 6.3, -4.9]],
 "work": [[-0.2], [7.6], [15.0], [24.7], [-0.2], [4.1], [4.5], [18.2], [19.7], [19.8], [7.8], [34.5], [6.7], [8.3], [34.8], [5.1], [2.1], [5.6], [0.4], [4.2], [6.7], [1.8], [0.6], [1.2], [-0.1], [1.8], [-1.6], [9.1], [2.1], [0.9], [0.2]]}

Sum of the work: 245.2 kcal/mol. Energy above the relaxed shape: 232.3 kcal/mol

CO/C(C)=N/CCCl

{"atoms": ["C", "O", "C", "C", "N", "C", "C", "Cl", "H", "H", "H", "H", "H", "H", "H", "H", "H", "H"],
 "positions": [[2.439, 0.503, 1.184], [1.999, -0.532, 0.062], [0.837, -0.356, -0.395], [0.254, -1.626, -1.364], [0.137, 0.59, -0.158], [-1.251, 0.683, -0.492], [-2.246, 0.817, 0.665], [-2.368, -0.932, 1.184], [3.475, 0.072, 1.3], [2.485, 1.446, 0.621], [1.852, 0.544, 2.023], [-0.481, -2.113, -0.73], [-0.049, -1.166, -2.274], [1.14, -2.245, -1.383], [-1.621, 0.178, -1.244], [-1.469, 1.794, -0.912], [-1.827, 1.505, 1.551], [-3.254, 0.946, 0.293]],
 "displacements": [[-0.014, 0.048, 0.153], [0.013, 0.03, -0.086], [0.098, 0.032, -0.061], [-0.091, -0.091, -0.144], [0.064, -0.053, -0.14], [0.026, -0.103, 0.019], [0.021, 0.098, 0.032], [-0.033, -0.006, -0.149], [0.023, -0.075, -0.02], [0.011, 0.028, 0.094], [0.048, 0.013, 0.122], [-0.001, -0.028, 0.041], [-0.073, 0.011, -0.079], [-0.052, -0.044, -0.034], [-0.061, 0.125, 0.027], [-0.094, 0.015, 0.043], [0.147, 0.118, 0.115], [0.018, -0.009, -0.003]],
 "forces": [[68.0, -34.4, -113.9], [80.6, 12.0, 70.8], [-57.8, -126.9, -91.6], [58.5, 42.8, 76.6], [-82.3, 108.3, 50.9], [16.5, 174.0, 52.1], [47.3, -28.1, 25.7], [-4.3, -1.8, 24.1], [-28.8, 18.1, 10.4], [-1.8, -5.9, 14.8], [-37.4, -8.0, 38.5], [-8.3, 3.1, -11.2], [-8.6, -5.1, -15.5], [-1.4, -9.2, -18.5], [-37.9, -81.4, -78.9], [25.1, -40.1, 10.3], [-29.9, -38.2, -48.5], [2.7, 20.9, 3.9]],
 "work": [[10.0], [2.3], [2.1], [10.1], [9.1], [8.3], [0.5], [1.7], [1.1], [-0.6], [-1.4], [0.3], [-0.9], [-0.6], [5.0], [1.3], [7.2], [0.1]]}

Sum of the work: 55.6 kcal/mol. Energy above the relaxed shape: 59.0 kcal/mol